Computed enthalpies of isomers (isolated molecules, 298.15 K):

**C17H31N3O2S (±0.3 kcal/mol)**

isomer,ΔH relative to the lowest isomer listed (kcal/mol)
NN[C@H]1CCS[C@H]1CO[C@@]12CCNCC[C@@H]1C[C@H]1CCC[C@@H]1O2,1.6
NN[C@H]1CCS[C@H]1CO[C@@]12CCNCC[C@H]1C[C@H]1CCC[C@H]1O2,2.4
NN[C@H]1CCS[C@@H]1CO[C@]12CCNCC[C@H]1C[C@@H]1CCC[C@@H]1O2,2.9
NN[C@H]1CCS[C@H]1CO[C@]12CCNCC[C@@H]1C[C@@H]1CCC[C@H]1O2,0.0

**C10H17NS (±0.5 kcal/mol)**

isomer,ΔH relative to the lowest isomer listed (kcal/mol)
C1CC[C@]23CC[C@H]2NCS[C@@H]3C1,16.8
C1CC[C@]23CCS[C@H]2NC[C@@H]3C1,0.8
C1C[C@H]2[C@@H]3SCC[C@H]3CC[C@H]2N1,2.4
C1CS[C@H]2[C@H](C1)C[C@@H]1CCN[C@@H]12,3.9
CS[C@H]1CCCCC[C@@H](C#N)C1,14.8
C1CC[C@H]2N[C@H]3CSC[C@H]3[C@@H]2C1,0.0
C1C[C@H]2CCN[C@]23CCS[C@@H]3C1,0.7
C1C[C@H]2CN[C@H]3SCC[C@H]3[C@@H]2C1,2.8

**C8H12O3 (±0.2 kcal/mol)**

isomer,ΔH relative to the lowest isomer listed (kcal/mol)
CC(=O)C[C@H]1C[C@H]1OC(C)=O,0.0
CC(=O)C[C@H]1C[C@@H]1OC(C)=O,1.0